Bond lengths and angles of O=C(N[C@]12CCCCCC[C@@H]1OCC2)c1ccccc1S, computed (isolated molecules, atoms numbered as in the SMILES, hydrogens last)

bond,length (Å)
O1=C2,1.227
C2-N3,1.353
N3-C4,1.462
C4-C5,1.530
C5-C6,1.528
C6-C7,1.529
C7-C8,1.536
C8-C9,1.530
C9-C10,1.528
C10-C11,1.520
C11-O12,1.428
O12-C13,1.433
C13-C14,1.526
C2-C15,1.497
C15:C16,1.398
C16:C17,1.387
C17:C18,1.390
C18:C19,1.387
C19:C20,1.398
C20-S21,1.762
C11-C4,1.546
C20:C15,1.404
C14-C4,1.536
N3-H22,1.007
C5-H23,1.089
C5-H24,1.093
C6-H25,1.093
C6-H26,1.091
C7-H27,1.091
C7-H28,1.090
C8-H29,1.090
C8-H30,1.091
C9-H31,1.092
C9-H32,1.092
C10-H33,1.090
C10-H34,1.091
C11-H35,1.100
C13-H36,1.090
C13-H37,1.090
C14-H38,1.091
C14-H39,1.087
C16-H40,1.082
C17-H41,1.080
C18-H42,1.081
C19-H43,1.082
S21-H44,1.341

angle,value (degrees)
O1-C2-N3,122.8
O1-C2-C15,122.9
N3-C2-C15,114.2
C2-N3-C4,123.9
N3-C4-C5,112.7
N3-C4-C11,107.5
N3-C4-C14,109.9
C5-C4-C11,116.4
C5-C4-C14,110.7
C11-C4-C14,98.6
C4-C5-C6,117.9
C5-C6-C7,116.8
C6-C7-C8,113.8
C7-C8-C9,114.1